## Electron affinities of radicals, computed (isolated molecules, 298.15 K, from a machine-learned potential, ±0.02 eV)

{"radical": "C=C(C)C[CH]C#N", "anion": "C=C(C)C[CH-]C#N", "electron_affinity_ev": 1.547}
{"radical": "[CH2]C(=O)NC1CCCC(NC(C)=O)C1", "anion": "[CH2-]C(=O)NC1CCCC(NC(C)=O)C1", "electron_affinity_ev": 1.854}
{"radical": "C=CCC(C[O])CC(=C)C", "anion": "C=CCC(C[O-])CC(=C)C", "electron_affinity_ev": 2.124}
{"radical": "[C]#CC1CCC(C=C)CC1", "anion": "[C-]#CC1CCC(C=C)CC1", "electron_affinity_ev": 3.008}
{"radical": "CC(=O)[N]C1CCCC(NC(C)=O)C1", "anion": "CC(=O)[N-]C1CCCC(NC(C)=O)C1", "electron_affinity_ev": 3.057}